## Electron affinities of radicals (computed, gas phase, 298.15 K, machine-learned potential, ±1.9 kJ/mol)

| radical | anion | electron affinity (kJ/mol) |
| --- | --- | --- |
| CC([O])(C#N)CC#N | CC([O-])(C#N)CC#N | 340.3 |
| CC(O)(C#N)[CH]C#N | CC(O)(C#N)[CH-]C#N | 252.3 |
| CC([O])(C#N)CCO | CC([O-])(C#N)CCO | 333.6 |
| CC([O])(C#N)CF | CC([O-])(C#N)CF | 312.1 |